A relaxed molecule, calculated positions (Å). Atoms in the order of the SMILES, hydrogens last

atom x y z
C1 3.690 0.243 -1.141
S2 2.477 1.243 -0.343
O3 1.886 2.103 -1.325
O4 3.059 1.791 0.846
C5 1.190 0.100 0.179
C6 0.645 -0.730 -0.978
C7 -0.634 -1.479 -0.588
C8 -1.747 -0.554 -0.177
C9 -2.373 0.259 -1.123
C10 -3.374 1.145 -0.748
C11 -3.767 1.231 0.585
C12 -3.150 0.427 1.536
C13 -2.147 -0.459 1.155
C14 1.726 -0.765 1.295
O15 2.508 -1.668 1.133
O16 1.227 -0.424 2.489
H17 3.283 -0.147 -2.069
H18 3.995 -0.554 -0.470
H19 4.518 0.919 -1.345
H20 0.430 0.778 0.570
H21 1.404 -1.448 -1.291
H22 0.442 -0.057 -1.811
H23 -0.948 -2.081 -1.443
H24 -0.415 -2.177 0.224
H25 -2.072 0.199 -2.162
H26 -3.848 1.768 -1.492
H27 -4.545 1.920 0.879
H28 -3.448 0.488 2.573
H29 -1.665 -1.079 1.901
H30 1.654 -0.994 3.142

Bonds of each atom but hydrogen, with their lengths:
C1: S2 1.763, H17 1.086, H18 1.086, H19 1.088
S2: C1 1.763, O3 1.433, O4 1.433, C5 1.799
O3: S2 1.433
O4: S2 1.433
C5: S2 1.799, C6 1.525, C14 1.510, H20 1.091
C6: C5 1.525, C7 1.533, H21 1.091, H22 1.090
C7: C6 1.533, C8 1.504, H23 1.092, H24 1.093
C8: C7 1.504, C9 1.396, C13 1.394
C9: C8 1.396, C10 1.388, H25 1.083
C10: C9 1.388, C11 1.392, H26 1.080
C11: C10 1.392, C12 1.390, H27 1.080
C12: C11 1.390, C13 1.391, H28 1.081
C13: C8 1.394, C12 1.391, H29 1.083
C14: C5 1.510, O15 1.205, O16 1.338
O15: C14 1.205
O16: C14 1.338, H30 0.966

Double bonds: S2=O3, S2=O4, C14=O15
Aromatic bonds: C8:C9, C8:C13, C9:C10, C10:C11, C11:C12, C12:C13

SMILES: CS(=O)(=O)[C@@H](CCc1ccccc1)C(=O)O